# Computed bonds broken and formed (isolated molecules, 298.15 K, bond dissociation enthalpies in kcal/mol, ±0.6 kcal/mol)

COC(=O)c1cccc(C(C)(C)C)c1 + methane, C → COC(=O)c1cc(C)cc(C(C)(C)C)c1 + hydrogen, [H][H]
Broken: C-H in COC(=O)c1cccc(C(C)(C)C)c1 112.6, C-H in methane, C 104.7
Formed: C-C in COC(=O)c1cc(C)cc(C(C)(C)C)c1 103.2, H-H in hydrogen, [H][H] 104.1
ΔH = 217.3 - 207.3 = 10.0 kcal/mol

COC(=O)c1cccc(OC(C)=O)c1 + ammonia, N → CON + CC(=O)Oc1cccc(C=O)c1
Broken: O-C in COC(=O)c1cccc(OC(C)=O)c1 100.8, N-H in ammonia, N 107.2
Formed: O-N in CON 55.3, C-H in CC(=O)Oc1cccc(C=O)c1 91.2
ΔH = 208.0 - 146.5 = 61.5 kcal/mol

COc1cccc(Br)c1 + methane, C → bromomethane, CBr + anisole, COc1ccccc1
Broken: Br-C in COc1cccc(Br)c1 82.0, C-H in methane, C 104.7
Formed: Br-C in bromomethane, CBr 70.2, C-H in anisole, COc1ccccc1 112.4
ΔH = 186.7 - 182.6 = 4.1 kcal/mol

COc1cccc(C=O)c1 + hydrogen bromide, Br → O=Cc1cccc(OCBr)c1 + hydrogen, [H][H]
Broken: C-H in COc1cccc(C=O)c1 98.3, Br-H in hydrogen bromide, Br 87.2
Formed: C-Br in O=Cc1cccc(OCBr)c1 68.3, H-H in hydrogen, [H][H] 104.1
ΔH = 185.5 - 172.4 = 13.1 kcal/mol